## Calculated enthalpies of isomers (isolated molecules, 298.15 K, machine-learned potential, ±0.2 kcal/mol)

### C9H8ClNO2

isomer: enthalpy above the lowest of these (kcal/mol)
C/C(=C/[N+](=O)[O-])c1ccc(Cl)cc1: 1.8
C/C(=C\[N+](=O)[O-])c1ccc(Cl)cc1: 0.0

### C11H15NO2S

CN(/C=C\[S@](C)=O)COc1ccccc1: 3.7
CN(/C=C/[S@](C)=O)COc1ccccc1: 0.0